Reaction energies, computed (isolated molecules, 298.15 K, ±0.5 to 1.2 kcal/mol)

reaction	ΔH (kcal/mol)	Gibbs energy of reaction (kcal/mol)
c1cnc2c(c1)C(OCC1CCSC1)CCN2 + methane, C = CC1CCSC1 + COC1CCNc2ncccc21	7.2	4.0
c1cnc2c(c1)C(OCC1CCSC1)CCN2 + chlorine, ClCl = ClC1(OCC2CCSC2)CCNc2ncccc21 + hydrogen chloride, Cl	-33.4	-32.7
c1cnc2c(c1)C(OCC1CCSC1)CCN2 + chlorine, ClCl = Clc1ccc2c(n1)NCCC2OCC1CCSC1 + hydrogen chloride, Cl	-30.4	-29.9
c1cnc2c(c1)C(OCC1CCSC1)CCN2 + chlorine, ClCl = Clc1ccnc2c1C(OCC1CCSC1)CCN2 + hydrogen chloride, Cl	-30.2	-29.0
c1cnc2c(c1)C(OCC1CCSC1)CCN2 + nitric acid, O[N+](=O)[O-] = O=[N+]([O-])c1cnc2c(c1)C(OCC1CCSC1)CCN2 + water, O	-31.6	-30.1
c1cnc2c(c1)C(OCC1CCSC1)CCN2 + hydrogen peroxide, OO = O=S1CCC(COC2CCNc3ncccc32)C1 + water, O	-51.1	-49.8
c1cnc2c(c1)C(OCC1CCSC1)CCN2 + chlorine, ClCl = ClC1CNc2ncccc2C1OCC1CCSC1 + hydrogen chloride, Cl	-29.9	-29.6
c1cnc2c(c1)C(OCC1CCSC1)CCN2 + nitric acid, O[N+](=O)[O-] = O=[N+]([O-])c1ccc2c(n1)NCCC2OCC1CCSC1 + water, O	-29.4	-27.7
CS(=O)(=O)c1ccc([N+](=O)[O-])cc1CN + 3 hydrogen, [H][H] = CS(=O)(=O)c1ccc(N)cc1CN + 2 water, O	-113.7	-110.5
CS(=O)(=O)c1ccc([N+](=O)[O-])cc1CN + chlorine, ClCl = CS(=O)(=O)c1ccc([N+](=O)[O-])cc1C(N)Cl + hydrogen chloride, Cl	-32.1	-31.4
CS(=O)(=O)c1ccc([N+](=O)[O-])cc1CN + methane, C = methylamine, CN + Cc1cc([N+](=O)[O-])ccc1S(C)(=O)=O	4.7	2.2
CS(=O)(=O)c1ccc([N+](=O)[O-])cc1CN + chlorine, ClCl = NCc1cc([N+](=O)[O-])ccc1S(=O)(=O)CCl + hydrogen chloride, Cl	-24.0	-23.2
CS(=O)(=O)c1ccc([N+](=O)[O-])cc1CN + nitric acid, O[N+](=O)[O-] = CS(=O)(=O)c1c(CN)cc([N+](=O)[O-])cc1[N+](=O)[O-] + water, O	-19.1	-17.3
CS(=O)(=O)c1ccc([N+](=O)[O-])cc1CN + nitric acid, O[N+](=O)[O-] = CS(=O)(=O)c1cc([N+](=O)[O-])c([N+](=O)[O-])cc1CN + water, O	-17.7	-16.2
CS(=O)(=O)c1ccc([N+](=O)[O-])cc1CN + chlorine, ClCl = CS(=O)(=O)c1cc(Cl)c([N+](=O)[O-])cc1CN + hydrogen chloride, Cl	-22.1	-21.7
CS(=O)(=O)c1ccc([N+](=O)[O-])cc1CN + chlorine, ClCl = CS(=O)(=O)c1c(Cl)cc([N+](=O)[O-])cc1CN + hydrogen chloride, Cl	-21.1	-20.3
CCC1CC(Cl)OC1=O + water, O = CCC1CC(O)OC1=O + hydrogen chloride, Cl	-1.7	-1.1
CCC1CC(Cl)OC1=O + chlorine, ClCl = CCC1CC(Cl)(Cl)OC1=O + hydrogen chloride, Cl	-26.0	-25.3
CCC1CC(Cl)OC1=O + methane, C = ethane, CC + CC1CC(Cl)OC1=O	2.8	2.0
CCC1CC(Cl)OC1=O + chlorine, ClCl = O=C1OC(Cl)CC1CCCl + hydrogen chloride, Cl	-28.4	-27.6
CCC1CC(Cl)OC1=O = CCC1C=COC1=O + hydrogen chloride, Cl	16.0	5.2
C#CC(C)(C)CC(=O)O + chlorine, ClCl = C#CC(C)(C)C(Cl)C(=O)O + hydrogen chloride, Cl	-24.8	-24.2
C#CC(C)(C)CC(=O)O + methylamine, CN = C#CC(C)(C)CC(=O)NC + water, O	-7.9	-7.3
C#CC(C)(C)CC(=O)O = tert-butylacetylene, C#CC(C)(C)C + carbon dioxide, O=C=O	-8.3	-18.4
C#CC(C)(C)CC(=O)O + methane, C = propyne, C#CC + CC(C)CC(=O)O	2.1	0.3
C#CC(C)(C)CC(=O)O + hydrogen, [H][H] = C=CC(C)(C)CC(=O)O	-40.3	-31.2
C#CC(C)(C)CC(=O)O + chlorine, ClCl = C#CC(C)(CCl)CC(=O)O + hydrogen chloride, Cl	-28.4	-27.7
C#CC(C)(C)CC(=O)O + methanol, CO = C#CC(C)(C)CC(=O)OC + water, O	-4.9	-3.6
C#CC(C)(C)CC(=O)O + methane, C = C#CC(C)(C)CC + formic acid, O=CO	8.4	6.5
NCC1CCC1=O + hydrogen cyanide, C#N = N#CC1(O)CCC1CN	-12.9	-0.9
NCC1CCC1=O + methane, C = CC1CCC1=O + methylamine, CN	5.6	3.3
NCC1CCC1=O + hydrogen, [H][H] = NCC1CCC1O	-14.0	-4.1
NCC1CCC1=O + methylamine, CN = CN=C1CCC1CN + water, O	-1.0	0.3
NCC1CCC1=O + chlorine, ClCl = NCC1(Cl)CCC1=O + hydrogen chloride, Cl	-30.1	-29.7
NCC1CCC1=O + water, O = NCC1CCC1(O)O	-6.8	5.3
NCC1CCC1=O + hydroxylamine, NO = NCC1CCC1=NO + water, O	-7.9	-6.7
NCC1CCC1=O + methanol, CO = COC1(O)CCC1CN	-10.1	3.8
CC(C)C(CC=O)C1(F)CCC1C(=O)Nc1coc([N+](=O)[O-])n1 + hydrogen peroxide, OO = CC(C)C(CC(=O)O)C1(F)CCC1C(=O)Nc1coc([N+](=O)[O-])n1 + water, O	-86.4	-85.0
CC(C)C(CC=O)C1(F)CCC1C(=O)Nc1coc([N+](=O)[O-])n1 + 3 hydrogen, [H][H] = CC(C)C(CC=O)C1(F)CCC1C(=O)Nc1coc(N)n1 + 2 water, O	-123.5	-120.8
CC(C)C(CC=O)C1(F)CCC1C(=O)Nc1coc([N+](=O)[O-])n1 + chlorine, ClCl = CC(C)(Cl)C(CC=O)C1(F)CCC1C(=O)Nc1coc([N+](=O)[O-])n1 + hydrogen chloride, Cl	-27.2	-26.1
CC(C)C(CC=O)C1(F)CCC1C(=O)Nc1coc([N+](=O)[O-])n1 + chlorine, ClCl = CC(C)C(CC=O)C1(F)CCC1(Cl)C(=O)Nc1coc([N+](=O)[O-])n1 + hydrogen chloride, Cl	-23.4	-22.8
CC(C)C(CC=O)C1(F)CCC1C(=O)Nc1coc([N+](=O)[O-])n1 + hydrogen, [H][H] = CCC(C(=O)Nc1coc([N+](=O)[O-])n1)C(F)C(CC=O)C(C)C	-27.7	-20.4
CC(C)C(CC=O)C1(F)CCC1C(=O)Nc1coc([N+](=O)[O-])n1 + methanol, CO = COC(O)CC(C(C)C)C1(F)CCC1C(=O)Nc1coc([N+](=O)[O-])n1	-6.2	7.4
CC(C)C(CC=O)C1(F)CCC1C(=O)Nc1coc([N+](=O)[O-])n1 + chlorine, ClCl = CC(C)C(CC=O)C1(F)CCC1C(=O)Nc1nc([N+](=O)[O-])oc1Cl + hydrogen chloride, Cl	-17.0	-16.8
CC(C)C(CC=O)C1(F)CCC1C(=O)Nc1coc([N+](=O)[O-])n1 + methane, C = CC(C)CC1(F)CCC1C(=O)Nc1coc([N+](=O)[O-])n1 + propanal, CCC=O	4.0	0.9
CS(=O)(=O)c1nc(F)cc(C(F)(F)F)n1 + methane, C = Cc1cc(F)nc(S(C)(=O)=O)n1 + fluoroform, FC(F)F	-3.6	-5.9
CS(=O)(=O)c1nc(F)cc(C(F)(F)F)n1 + nitric acid, O[N+](=O)[O-] = CS(=O)(=O)c1nc(F)c([N+](=O)[O-])c(C(F)(F)F)n1 + water, O	-12.9	-11.6
CS(=O)(=O)c1nc(F)cc(C(F)(F)F)n1 + chlorine, ClCl = O=S(=O)(CCl)c1nc(F)cc(C(F)(F)F)n1 + hydrogen chloride, Cl	-22.6	-21.7
CS(=O)(=O)c1nc(F)cc(C(F)(F)F)n1 + chlorine, ClCl = CS(=O)(=O)c1nc(F)c(Cl)c(C(F)(F)F)n1 + hydrogen chloride, Cl	-22.0	-21.4
CN(C)CC=CC(C)(C)C + water, O = CN(C)CCC(O)C(C)(C)C	-12.7	-0.4
CN(C)CC=CC(C)(C)C + chlorine, ClCl = CN(C)C(Cl)C=CC(C)(C)C + hydrogen chloride, Cl	-34.9	-34.2
CN(C)CC=CC(C)(C)C + methane, C = isobutane, CC(C)C + CC=CCN(C)C	4.5	2.3
CN(C)CC=CC(C)(C)C + methane, C = ethane, CC + CC(C)C=CCN(C)C	4.9	3.3
CN(C)CC=CC(C)(C)C + hydrogen, [H][H] = CN(C)CCCC(C)(C)C	-27.2	-18.3
CN(C)CC=CC(C)(C)C + bromine, BrBr = CN(C)CC(Br)C(Br)C(C)(C)C	-24.1	-11.5
CN(C)CC=CC(C)(C)C + hydrogen chloride, Cl = CN(C)CC(Cl)CC(C)(C)C	-13.5	-2.3
CN(C)CC=CC(C)(C)C + hydrogen bromide, Br = CN(C)CCC(Br)C(C)(C)C	-16.8	-5.4
NC(=O)c1cocc1Cc1ccccc1 + water, O = ammonia, N + O=C(O)c1cocc1Cc1ccccc1	0.3	-0.1
NC(=O)c1cocc1Cc1ccccc1 + chlorine, ClCl = NC(=O)c1cocc1Cc1ccc(Cl)cc1 + hydrogen chloride, Cl	-29.3	-28.7
NC(=O)c1cocc1Cc1ccccc1 + nitric acid, O[N+](=O)[O-] = NC(=O)c1cocc1Cc1ccccc1[N+](=O)[O-] + water, O	-29.4	-27.4
NC(=O)c1cocc1Cc1ccccc1 + chlorine, ClCl = NC(=O)c1cocc1C(Cl)c1ccccc1 + hydrogen chloride, Cl	-28.2	-27.6
NC(=O)c1cocc1Cc1ccccc1 + methane, C = toluene, Cc1ccccc1 + Cc1cocc1C(N)=O	3.6	-0.1
NC(=O)c1cocc1Cc1ccccc1 + methane, C = Cc1cocc1Cc1ccccc1 + formamide, NC=O	8.8	5.7
NC(=O)c1cocc1Cc1ccccc1 + nitric acid, O[N+](=O)[O-] = NC(=O)c1c(Cc2ccccc2)coc1[N+](=O)[O-] + water, O	-23.8	-22.3
NC(=O)c1cocc1Cc1ccccc1 + chlorine, ClCl = NC(=O)c1cocc1Cc1ccccc1Cl + hydrogen chloride, Cl	-29.8	-28.9
C=CC(NC=CC#N)NC(C)=O + hydrogen chloride, Cl = C=CC(NCC(Cl)C#N)NC(C)=O	0.5	11.5
C=CC(NC=CC#N)NC(C)=O + hydrogen, [H][H] = CCC(NC=CC#N)NC(C)=O	-30.0	-21.9
C=CC(NC=CC#N)NC(C)=O + hydrogen chloride, Cl = CC(=O)NC(NC=CC#N)C(C)Cl	-17.6	-6.5
C=CC(NC=CC#N)NC(C)=O + chlorine, ClCl = C=CC(NC=CC#N)NC(=O)CCl + hydrogen chloride, Cl	-26.5	-25.2
C=CC(NC=CC#N)NC(C)=O + hydrogen bromide, Br = C=CC(NC(C)=O)NC(Br)CC#N	-11.2	0.2
C=CC(NC=CC#N)NC(C)=O + bromine, BrBr = C=CC(NC(C)=O)NC(Br)C(Br)C#N	-15.3	-3.8
C=CC(NC=CC#N)NC(C)=O + methane, C = ethylene, C=C + CC(=O)NC(C)NC=CC#N	3.5	2.5
COC(=O)N(C)c1cnn[nH]1 + water, O = CN(C(=O)O)c1cnn[nH]1 + methanol, CO	4.7	3.6
COC(=O)N(C)c1cnn[nH]1 + water, O = CNc1cnn[nH]1 + COC(=O)O	8.8	7.1
COC(=O)N(C)c1cnn[nH]1 + nitric acid, O[N+](=O)[O-] = COC(=O)N(C)c1[nH]nnc1[N+](=O)[O-] + water, O	-21.9	-19.9
COC(=O)N(C)c1cnn[nH]1 + chlorine, ClCl = COC(=O)N(CCl)c1cnn[nH]1 + hydrogen chloride, Cl	-27.7	-26.9
COC(=O)N(C)c1cnn[nH]1 + chlorine, ClCl = CN(C(=O)OCCl)c1cnn[nH]1 + hydrogen chloride, Cl	-27.7	-26.9
COC(=O)N(C)c1cnn[nH]1 + chlorine, ClCl = COC(=O)N(C)c1[nH]nnc1Cl + hydrogen chloride, Cl	-24.0	-23.1